## Calculated heats of reaction (isolated molecules, 298.15 K, ±0.03 eV)

reaction: type; reaction enthalpy (eV); ΔG (eV)
O=CCC(O)c1ccccc1 + C -> Cc1ccccc1 + O=CCCO: exchange of groups with methane; 0.238; 0.111